Computed isomers (gas phase, 298.15 K)

C11H11NO2 (±3 kJ/mol):

isomer: ΔH relative to the lowest isomer listed (kJ/mol)
CCc1ccc2c(C(=O)O)c[nH]c2c1: 0
N#CCc1cccc(CCC(=O)O)c1: 54
COc1cccc2cc(C(C)=O)[nH]c12: 103
C=CCNC(=O)c1cccc(C=O)c1: 139
CC(=O)NC(=C=O)Cc1ccccc1: 156
NC(=O)/C=C/C=C/Oc1ccccc1: 170
O=C(O)/C=C(/c1ccncc1)C1CC1: 189
N#C[C@H](CC=O)COc1ccccc1: 194
CC(=O)CC(=C=O)Cc1ccncc1: 202
C#Cc1cccc(C(=O)OC)c1CN: 249
C=C(/C=C/[N+](=O)[O-])Cc1ccccc1: 447
C(=C\[C@H]1CO1)/C=N/Oc1ccccc1: 448

C11H11F3N2OS (±3 kJ/mol):

CC(=O)CNC(=S)Nc1ccc(C(F)(F)F)cc1: 0
C[S@](=O)[C@](N)(C#N)Cc1ccc(C(F)(F)F)cc1: 115
C[S@](=O)C[C@@](N)(C#N)c1ccc(C(F)(F)F)cc1: 124

C10H10BF3O2 (±1.1 kJ/mol):

OB(O)[C@H]1C[C@@H]1c1ccc(C(F)(F)F)cc1: 0
OB(O)[C@H]1C[C@H]1c1ccc(C(F)(F)F)cc1: 6

C7H10O4S (±2 kJ/mol):

C=C[C@H](OC(=O)CSC)C(=O)O: 0
CS(=O)(=O)C[C@H](O)c1ccco1: 87
C[S@](=O)CC(=O)C(=O)C[C@@H]1CO1: 227

C12H19N6O2P (±1.3 kJ/mol):

C=C[C@H](NC[P@@](C)c1cncnn1)NC(=O)CNC(C)=O: 0
C=C[C@H](NC[P@](C)c1cncnn1)NC(=O)CNC(C)=O: 6

C11H15NO (±1 kJ/mol):

COC[N@]1C[C@H]1c1ccc(C)cc1: 0
COC[N@]1C[C@@H]1c1ccc(C)cc1: 12